## Bond strengths of C#CCCCCOC, computed (gas phase, 298.15 K, machine-learned potential, ±1.9 kJ/mol)

bond,radicals formed,bond dissociation enthalpy (kJ/mol)
C-C,C#C[CH2] + [CH2]CCOC,330.5
C-O,C#CCCCC[O] + [CH3] (methyl radical),350.0
C-O,C#CCCC[CH2] + C[O] (methoxy radical),360.6
C-C,C#CCC[CH2] + [CH2]OC,363.7
C-H,C#C[CH]CCCOC + [H] (hydrogen atom),372.0
C-C,C#CC[CH2] + [CH2]COC,381.6
C-H,C#CCCC[CH]OC + [H] (hydrogen atom),397.7
C-H,C#CCCCCO[CH2] + [H] (hydrogen atom),402.2
C-H,C#CC[CH]CCOC + [H] (hydrogen atom),419.6
C-H,C#CCC[CH]COC + [H] (hydrogen atom),419.7
C-C,[C]#C + [CH2]CCCOC,525.0
C-H,[C]#CCCCCOC + [H] (hydrogen atom),556.4